**Bond strengths, computed (isolated molecules, 298.15 K, from a machine-learned potential, ±0.4 kcal/mol)**

ONc1csnn1

bond: radicals formed | bond dissociation enthalpy (kcal/mol)
- N-O: hydroxyl radical, [OH] + [NH]c1csnn1 | 49.8
- O-H: [O]Nc1csnn1 + hydrogen atom, [H] | 73.7
- N-H: O[N]c1csnn1 + hydrogen atom, [H] | 77.2
- C-N: [NH]O + [c]1csnn1 | 88.5
- C-H: ONc1[c]snn1 + hydrogen atom, [H] | 115.0

ONc1nc(O)no1

- N-O: hydroxyl radical, [OH] + [NH]c1nc(O)no1 | 50.6
- O-H: [O]Nc1nc(O)no1 + hydrogen atom, [H] | 78.4
- N-H: O[N]c1nc(O)no1 + hydrogen atom, [H] | 80.5
- O-H: [O]c1noc(NO)n1 + hydrogen atom, [H] | 91.5
- C-N: [NH]O + Oc1n[c]on1 | 93.8
- C-O: ONc1n[c]no1 + hydroxyl radical, [OH] | 120.2

ONc1ncon1

- N-O: hydroxyl radical, [OH] + [NH]c1ncon1 | 54.1
- O-H: [O]Nc1ncon1 + hydrogen atom, [H] | 77.6
- N-H: O[N]c1ncon1 + hydrogen atom, [H] | 80.6
- C-N: [NH]O + [c]1ncon1 | 91.8
- C-H: ONc1n[c]on1 + hydrogen atom, [H] | 118.8